## Computed deprotonation enthalpy by substituent (isolated molecules, 298.15 K, from a machine-learned potential, ±0.4 kcal/mol)

substituent	molecule	product	deprotonation enthalpy (kcal/mol)
methylsulfonyl	CS(=O)(=O)CNCC#N	CS(=O)(=O)C[N-]CC#N	352.1
cyano	N#CCNCC#N	N#CC[N-]CC#N	357.9
fluoro	N#CCNCF	N#CC[N-]CF	360.2
carbamoyl	N#CCNCC(N)=O	N#CC[N-]CC(N)=O	360.5
trifluoromethyl	N#CCNCC(F)(F)F	N#CC[N-]CC(F)(F)F	362.2
formyl	N#CCNCC=O	N#CC[N-]CC=O	363.0
hydroxymethyl	N#CCNCCO	N#CC[N-]CCO	364.3
acetamido	CC(=O)NCNCC#N	CC(=O)NC[N-]CC#N	365.0
acetyl	CC(=O)CNCC#N	CC(=O)C[N-]CC#N	366.1
methoxycarbonyl	COC(=O)CNCC#N	COC(=O)C[N-]CC#N	368.8
phenyl	N#CCNCc1ccccc1	N#CC[N-]Cc1ccccc1	369.1
dimethylamino	CN(C)CNCC#N	CN(C)C[N-]CC#N	370.1
benzyl	N#CCNCCc1ccccc1	N#CC[N-]CCc1ccccc1	371.3
tert-butyl	CC(C)(C)CNCC#N	CC(C)(C)C[N-]CC#N	371.6
amino	N#CCNCN	N#CC[N-]CN	372.4
isopropyl	CC(C)CNCC#N	CC(C)C[N-]CC#N	373.0
cyclopropyl	N#CCNCC1CC1	N#CC[N-]CC1CC1	373.4
ethyl	CCCNCC#N	CCC[N-]CC#N	374.0
methyl	CCNCC#N	CC[N-]CC#N	375.0
H	CNCC#N	C[N-]CC#N	376.8